Computed geometry (isolated molecules, Å, at the energy minimum):

CC#C[C@@H](C=O)C[SiH3], C6H10OSi:

18
C6H10OSi
H -0.5434 1.4912 1.3293
C -1.0071 1.7484 -1.3885
H -1.3299 1.3142 -2.3505
H -0.8071 -3.5384 -1.4318
C 0.3684 1.5157 0.7293
C -0.6949 -1.6067 -0.5984
O -1.4797 2.7738 -0.9734
H 2.9249 0.5129 0.7592
H 0.6352 2.5693 0.6276
H -2.1886 -3.0835 -0.4326
H -0.6497 -3.4944 0.3246
H 2.1102 1.3879 2.8440
C -0.3318 -0.4570 -0.6394
Si 1.7407 0.6204 1.6384
H 0.9634 1.0348 -1.2912
C -1.1079 -3.0048 -0.5325
H 1.3281 -0.7356 2.0459
C 0.0691 0.9518 -0.6600

Rotational constants (GHz): 1.510, 1.243, 0.718

CC#C[C@@H](C=O)C[Si](C)(C)C, C9H16OSi:

27
C9H16OSi
H 0.0223 -2.0714 3.3913
C -1.4489 0.9154 1.2549
H 1.8510 -0.4165 -1.0369
H -0.0068 -3.6728 2.6536
H -0.1295 0.1570 -2.4332
C 1.0843 2.1479 0.0742
H -1.6638 1.8137 1.8363
C 0.7200 -2.1389 1.4070
H -1.0934 2.8815 -2.2113
H -2.3975 0.4178 1.0469
C 1.1957 -2.1551 -2.0046
C -1.6149 2.5419 -1.3154
Si -0.5614 1.3555 -0.3284
H -1.1606 -0.7942 -1.3998
H 1.6440 2.3900 -0.8311
H -1.8739 3.4220 -0.7251
C 0.9382 -1.0264 -1.0119
C 0.8351 -1.6152 0.3259
H 1.9799 -2.8687 -1.6961
H 0.9418 3.0749 0.6317
H 1.5257 -2.9680 3.1712
C -0.2656 -0.1665 -1.3979
C 0.5584 -2.7455 2.7248
H -0.8471 0.2458 1.8692
O 0.6129 -2.2804 -3.0494
H 1.7004 1.4867 0.6862
H -2.5460 2.0696 -1.6323

Rotational constants (GHz): 0.966, 0.663, 0.460

CC#C[C@@H](C=O)Cc1ccc(N)cc1, C12H13NO:

27
C12H13NO
N 3.7456 2.1654 -0.7155
C -1.2133 -1.6829 0.6332
C 1.8638 -1.0051 -0.4496
C 2.9170 -0.1005 -0.4411
H 3.6209 2.9617 -1.3182
H 1.2278 2.6703 -1.3927
C -0.5651 -1.5952 -0.7539
C 0.5706 -0.6129 -0.7914
H -0.2161 -2.5919 -1.0223
H -0.6278 1.0555 -1.4009
H 4.6597 1.7625 -0.8379
H -3.1526 1.8940 2.8443
C -1.8631 -0.4394 1.0478
H 2.0561 -2.0396 -0.1922
C 0.3659 0.7235 -1.1300
H -1.3342 -1.3226 -1.4766
H -0.4391 -1.9230 1.3734
C -2.4366 0.5720 1.3691
C 1.4114 1.6372 -1.1263
H -2.5463 2.6724 1.3834
C -2.2310 -2.8107 0.7189
C -3.0978 1.8130 1.7605
H 3.9123 -0.4310 -0.1722
C 2.7020 1.2356 -0.7803
H -2.8100 -2.8394 1.6581
O -2.4101 -3.6242 -0.1506
H -4.1099 1.8551 1.3630

Rotational constants (GHz): 1.005, 0.392, 0.302

CC#C[C@@H](C=O)Cc1cccs1, C10H10OS:

22
C10H10OS
H 2.2288 -1.4609 1.2636
C -1.8275 2.1073 -2.2699
H -1.5658 -0.9938 1.5892
H -1.7141 2.9118 -1.5451
H 0.1988 -2.0148 -2.2385
C -1.5458 0.8217 -1.6409
H 3.5926 0.7393 1.7753
H -1.1393 2.2914 -3.0925
H -0.3372 -2.2510 1.4802
C 1.7088 1.7877 1.8396
H -1.8059 -2.1609 -0.4956
C 1.7847 -0.4890 1.4157
C -0.9577 -1.4699 -0.4123
H 1.9922 2.8040 2.0542
C 0.4326 -0.2823 1.3584
C 2.5179 0.6979 1.6892
C -1.3085 -0.2258 -1.0920
H -2.8430 2.1362 -2.6595
S 0.0609 1.3740 1.6426
C 0.1802 -2.1696 -1.1467
C -0.6458 -1.2846 1.0836
O 0.9930 -2.8686 -0.5985

Rotational constants (GHz): 0.921, 0.741, 0.485